Computed conformers (isolated molecules, atoms numbered as in the SMILES, hydrogens last, machine-learned potential, ±0.4 kJ/mol)

O=C(c1csc2ccccc12)[C@H](CO)[C@H]1CC[C@@H]1[N+](=O)[O-]:

| conformer | shape | energy above the lowest (kJ/mol) |
| --- | --- | --- |
| 1 | O1-C2-C3-C4 -179°; O1-C2-C12-C13 23°; C2-C12-C13-O14 178°; C12-C13-O14-H30 -176°; C2-C12-C15-C16 88° | 0.00 |
| 2 | O1-C2-C3-C4 -178°; O1-C2-C12-C13 40°; C2-C12-C13-O14 -68°; C12-C13-O14-H30 59°; C2-C12-C15-C16 -51°; hydrogen bond O14-H···O1 2.05 Å | 0.04 |
| 3 | O1-C2-C3-C4 -168°; O1-C2-C12-C13 53°; C2-C12-C13-O14 -68°; C12-C13-O14-H30 49°; C2-C12-C15-C16 -171°; hydrogen bond O14-H···O1 2.02 Å | 1.05 |
| 4 | O1-C2-C3-C4 -179°; O1-C2-C12-C13 24°; C2-C12-C13-O14 179°; C12-C13-O14-H30 -80°; C2-C12-C15-C16 87° | 3.62 |
| 5 | O1-C2-C3-C4 -26°; O1-C2-C12-C13 56°; C2-C12-C13-O14 175°; C12-C13-O14-H30 85°; C2-C12-C15-C16 -47°; hydrogen bond O14-H···O21 2.02 Å | 6.54 |

O=C(c1csnn1)C1(S(=O)(=O)c2ccncc2)CCCCCC1:

| conformer | shape | energy above the lowest (kJ/mol) |
| --- | --- | --- |
| 1 | O1-C2-C3-C4 10°; O1-C2-C8-S9 -102°; C2-C8-S9-O10 -177°; C8-S9-C12-C13 -84° | 0.00 |
| 2 | O1-C2-C3-C4 2°; O1-C2-C8-S9 -93°; C2-C8-S9-O10 56°; C8-S9-C12-C13 -90° | 0.47 |
| 3 | O1-C2-C3-C4 24°; O1-C2-C8-S9 -107°; C2-C8-S9-O10 45°; C8-S9-C12-C13 -79° | 1.24 |
| 4 | O1-C2-C3-C4 17°; O1-C2-C8-S9 -105°; C2-C8-S9-O10 -58°; C8-S9-C12-C13 92° | 4.07 |
| 5 | O1-C2-C3-C4 12°; O1-C2-C8-S9 -89°; C2-C8-S9-O10 176°; C8-S9-C12-C13 -91° | 7.40 |

O=C(c1n[nH]c(NS(=O)(=O)c2ccccc2)n1)c1ncc[nH]1:

| conformer | shape | energy above the lowest (kJ/mol) |
| --- | --- | --- |
| 1 | O1-C2-C3-N4 -144°; N5-C6-N7-S8 -47°; C6-N7-S8-O9 180°; N7-S8-C11-C12 82°; O1-C2-C18-N19 -167°; hydrogen bond N5-H···O10 2.24 Å | 0.00 |
| 2 | O1-C2-C3-N4 -179°; N5-C6-N7-S8 46°; C6-N7-S8-O9 -177°; N7-S8-C11-C12 -82°; O1-C2-C18-N19 2°; hydrogen bond N5-H···O10 2.20 Å; hydrogen bond N22-H···N4 2.05 Å | 1.23 |
| 3 | O1-C2-C3-N4 -148°; N5-C6-N7-S8 48°; C6-N7-S8-O9 -48°; N7-S8-C11-C12 -83°; O1-C2-C18-N19 -169°; hydrogen bond N5-H···O9 2.24 Å | 1.54 |
| 4 | O1-C2-C3-N4 -4°; N5-C6-N7-S8 45°; C6-N7-S8-O9 -48°; N7-S8-C11-C12 -83°; O1-C2-C18-N19 1°; hydrogen bond N5-H···O9 2.22 Å; hydrogen bond N22-H···N17 2.03 Å | 2.21 |
| 5 | O1-C2-C3-N4 -37°; N5-C6-N7-S8 -49°; C6-N7-S8-O9 -180°; N7-S8-C11-C12 84°; O1-C2-C18-N19 168°; hydrogen bond N5-H···O10 2.25 Å | 2.37 |

O=C(c1n[nH]nc1NO)c1ncnn1/C(Cl)=C/[C@]1(O)CCCSC1:

| conformer | shape | energy above the lowest (kJ/mol) |
| --- | --- | --- |
| 1 | O1-C2-C3-N4 166°; N6-C7-N8-O9 133°; C7-N8-O9-H27 89°; O1-C2-C10-N11 140°; N13-N14-C15-Cl16 -68°; C17 on C18 equatorial; O19 on C18 axial; hydrogen bond O9-H···O1 2.03 Å | 0.00 |
| 2 | O1-C2-C3-N4 176°; N6-C7-N8-O9 36°; C7-N8-O9-H27 -114°; O1-C2-C10-N11 -63°; N13-N14-C15-Cl16 -47°; C17 on C18 axial; O19 on C18 equatorial; hydrogen bond N8-H···O1 2.29 Å | 3.80 |
| 3 | O1-C2-C3-N4 175°; N6-C7-N8-O9 -126°; C7-N8-O9-H27 -84°; O1-C2-C10-N11 -55°; N13-N14-C15-Cl16 134°; C17 on C18 equatorial; O19 on C18 axial; hydrogen bond O9-H···O1 1.98 Å | 4.93 |
| 4 | O1-C2-C3-N4 -172°; N6-C7-N8-O9 34°; C7-N8-O9-H27 -111°; O1-C2-C10-N11 48°; N13-N14-C15-Cl16 -133°; C17 on C18 axial; O19 on C18 equatorial; hydrogen bond N8-H···O1 2.28 Å | 13.16 |
| 5 | O1-C2-C3-N4 -164°; N6-C7-N8-O9 -135°; C7-N8-O9-H27 -90°; O1-C2-C10-N11 -143°; N13-N14-C15-Cl16 -124°; C17 on C18 equatorial; O19 on C18 axial; hydrogen bond O9-H···O1 2.03 Å | 15.57 |